Conformers, calculated (isolated molecules, atoms numbered as in the SMILES, hydrogens last, ±0.1 kcal/mol):

N#C[C@H]1CC[C@@]2(OC(F)(F)F)[C@H](CSc3ccccc3Cl)SC[C@H]12:

conformer	shape	energy above the lowest (kcal/mol)
1	C5-C6-O7-C8 30°; C6-O7-C8-F9 48°; C6-C12-C13-S14 -179°; C12-C13-S14-C15 -60°; C13-S14-C15-C16 109°	0.00
2	C5-C6-O7-C8 27°; C6-O7-C8-F9 51°; C6-C12-C13-S14 73°; C12-C13-S14-C15 71°; C13-S14-C15-C16 -112°	0.23
3	C5-C6-O7-C8 26°; C6-O7-C8-F9 -71°; C6-C12-C13-S14 77°; C12-C13-S14-C15 -169°; C13-S14-C15-C16 -6°	1.15
4	C5-C6-O7-C8 28°; C6-O7-C8-F9 49°; C6-C12-C13-S14 168°; C12-C13-S14-C15 76°; C13-S14-C15-C16 -115°	1.75
5	C5-C6-O7-C8 28°; C6-O7-C8-F9 -73°; C6-C12-C13-S14 169°; C12-C13-S14-C15 74°; C13-S14-C15-C16 -116°	1.76

C=CC/C=C/c1cccc(F)c1:

conformer	shape	energy above the lowest (kcal/mol)
1	C1-C2-C3-C4 -117°; C2-C3-C4-C5 -117°; C4-C5-C6-C7 172°	0.00
2	C1-C2-C3-C4 -10°; C2-C3-C4-C5 116°; C4-C5-C6-C7 170°	0.12
3	C1-C2-C3-C4 -11°; C2-C3-C4-C5 115°; C4-C5-C6-C7 -179°	0.12
4	C1-C2-C3-C4 -117°; C2-C3-C4-C5 12°; C4-C5-C6-C7 -164°	0.23
5	C1-C2-C3-C4 122°; C2-C3-C4-C5 -120°; C4-C5-C6-C7 172°	0.53

C=CC/C=C\c1cccc(F)c1:

conformer	shape	energy above the lowest (kcal/mol)
1	C1-C2-C3-C4 -9°; C2-C3-C4-C5 103°; C4-C5-C6-C7 144°	0.00
2	C1-C2-C3-C4 9°; C2-C3-C4-C5 -105°; C4-C5-C6-C7 39°	0.07
3	C1-C2-C3-C4 128°; C2-C3-C4-C5 -109°; C4-C5-C6-C7 -141°	0.66
4	C1-C2-C3-C4 -117°; C2-C3-C4-C5 -110°; C4-C5-C6-C7 -139°	0.91

CC#C[C@H](Br)Cc1ccc(OC)cc1:

conformer	shape	energy above the lowest (kcal/mol)
1	C3-C4-C6-C7 -64°; C4-C6-C7-C8 -86°; C9-C10-O11-C12 0°	0.00
2	C3-C4-C6-C7 -63°; C4-C6-C7-C8 -84°; C9-C10-O11-C12 0°	0.01
3	C3-C4-C6-C7 -65°; C4-C6-C7-C8 93°; C9-C10-O11-C12 0°	0.05
4	C3-C4-C6-C7 -172°; C4-C6-C7-C8 -101°; C9-C10-O11-C12 1°	0.44
5	C3-C4-C6-C7 57°; C4-C6-C7-C8 -84°; C9-C10-O11-C12 -180°	0.58